**Isomers, calculated (gas phase, 298.15 K)**

C7H11FO (±0.008 eV)

isomer: enthalpy above the lowest of these (eV)
CO[C@]1(F)C[C@H]2CC[C@H]21: 0.028
CO[C@]1(F)C[C@@H]2CC[C@@H]21: 0.000

C14H27BrN3OPS (±0.013 eV)

CCO[C@]12CCS[C@H]3CCN[C@H](Br)C[C@]31N(P(C)C)CN2: 0.408
CCO[C@]12CCS[C@H]3CCN[C@H](Br)C[C@@]31N(P(C)C)CN2: 0.329
CCO[C@]12CCS[C@H]3CCN[C@@H](Br)C[C@@]31N(P(C)C)CN2: 0.097
CCO[C@]12CCS[C@H]3CCN[C@@H](Br)C[C@]31N(P(C)C)CN2: 0.000

C9H11NO2S (±0.01 eV)

C[S@](=O)/C=C(/O)Cc1ccncc1: 0.319
C[S@](=O)/C=C(\O)Cc1ccncc1: 0.000

C9H13N7O (±0.012 eV)

C=C[C@H](/C=N\O)NC(=C)c1cnnnc1NN: 0.045
C=C[C@H](/C=N/O)NC(=C)c1cnnnc1NN: 0.000

C12H14ClNO (±0.011 eV)

C=C[C@H](OC/C=C\CCl)c1ccncc1: 0.014
C=C[C@H](OC/C=C/CCl)c1ccncc1: 0.000

C12H11NOS (±0.03 eV)

C=CCC(=S)OCc1ccc(C#N)cc1: 2.039
C=CCOC(=S)Cc1ccc(C#N)cc1: 2.001
C(=N\Cc1cccs1)/Oc1ccccc1: 1.757
C=CCSC(=O)Cc1ccc(C#N)cc1: 1.414
COc1ccc(-c2ncccc2S)cc1: 1.277
COc1ccc(-c2cccnc2S)cc1: 1.171
O=C(Cc1ccncc1)Cc1cccs1: 1.133
N#Cc1ccc([C@H]2CC[C@@H](S)C2=O)cc1: 0.897
CC(=O)Cc1ncccc1-c1cccs1: 0.886
NC(=O)[C@H](c1ccccc1)c1cccs1: 0.364
NC(=O)Cc1cccc(-c2cccs2)c1: 0.128
CC(=O)Nc1cccc2ccc(S)cc12: 0.000

C12H12O2 (±0.03 eV)

C#C/C=C(\O)Cc1ccc(OC)cc1: 1.574
C#CCC(=O)[C@H](O)c1ccc(C)cc1: 0.985
CC#CCC(=O)[C@H](O)c1ccccc1: 0.892
COC(=O)CC=C=Cc1ccccc1: 0.538
Cc1ccc(C=C=CCC(=O)O)cc1: 0.000

C17H30NOPS (±0.013 eV)

CP(C)[C@H]1C[C@@H]2CCCCC[C@H]2S[C@]2(C(N)=O)CCC[C@@H]12: 0.315
CP(C)[C@H]1C[C@H]2CCCCC[C@H]2S[C@]2(C(N)=O)CCC[C@H]12: 0.071
CP(C)[C@H]1C[C@@H]2CCCCC[C@H]2S[C@@]2(C(N)=O)CCC[C@H]12: 0.042
CP(C)[C@H]1C[C@@H]2CCCCC[C@H]2S[C@@]2(C(N)=O)CCC[C@@H]12: 0.000